Enthalpies of isomers (calculated, isolated molecules, 298.15 K, from a machine-learned potential, ±0.9 kJ/mol):

C5H7NO2S

| isomer | ΔH relative to the lowest isomer listed (kJ/mol) |
| --- | --- |
| C=C[C@@H](N=C=O)[S@](C)=O | 0 |
| C=C[C@@H](N=C=O)[S@@](C)=O | 4 |

C9H12O2S

| isomer | ΔH relative to the lowest isomer listed (kJ/mol) |
| --- | --- |
| COC/C=C/OCc1cccs1 | 0 |
| COC/C=C\OCc1cccs1 | 4 |